Calculated reaction thermochemistry (isolated molecules, 298.15 K, from a machine-learned potential, ±3 kJ/mol)

reaction: type; reaction enthalpy (kJ/mol); ΔG (kJ/mol)
- NC1(S)CCCC1 + chlorine (ClCl) -> NC1(S)CCC(Cl)C1 + hydrogen chloride (Cl): chlorination of a saturated carbon; -129; -127
- NC1(S)CCCC1 + chlorine (ClCl) -> NC1(S)CCCC1Cl + hydrogen chloride (Cl): chlorination of a saturated carbon; -134; -130
- O=C1CCC(S)CC1F + water (O) -> OC1(O)CCC(S)CC1F: hydration of the carbonyl group; -43; 7
- O=C1CCC(S)CC1F + hydrogen ([H][H]) -> OC1CCC(S)CC1F: hydrogenation of the C=O bond; -83; -46
- O=C1CCC(S)CC1F + methylamine (CN) -> CN=C1CCC(S)CC1F + water (O): imine formation with methylamine; -11; -7
- O=C1CCC(S)CC1F + methanol (CO) -> COC1(O)CCC(S)CC1F: addition of methanol to the carbonyl group; -54; 2
- OCCC=NCc1cccs1 + chlorine (ClCl) -> OCCC=NCc1ccc(Cl)s1 + hydrogen chloride (Cl): chlorination of the aromatic ring; -106; -104
- OCCC=NCc1cccs1 + chlorine (ClCl) -> OCC(Cl)C=NCc1cccs1 + hydrogen chloride (Cl): chlorination of a saturated carbon; -112; -111
- OCCC=NCc1cccs1 -> O=CCC=NCc1cccs1 + hydrogen ([H][H]): loss of hydrogen from the alcohol; 88; 48
- OCCC=NCc1cccs1 + chlorine (ClCl) -> OCCC=NC(Cl)c1cccs1 + hydrogen chloride (Cl): chlorination of a saturated carbon; -123; -121
- OCc1ccc(CCl)cc1 + chlorine (ClCl) -> OCc1ccc(CCl)c(Cl)c1 + hydrogen chloride (Cl): chlorination of the aromatic ring; -122; -118
- OCc1ccc(CCl)cc1 + nitric acid (O[N+](=O)[O-]) -> O=[N+]([O-])c1cc(CCl)ccc1CO + water (O): nitration of the aromatic ring with nitric acid; -121; -111
- OCc1ccc(CCl)cc1 + chlorine (ClCl) -> OCc1ccc(C(Cl)Cl)cc1 + hydrogen chloride (Cl): chlorination of a saturated carbon; -109; -105
- OCc1ccc(CCl)cc1 + chlorine (ClCl) -> OC(Cl)c1ccc(CCl)cc1 + hydrogen chloride (Cl): chlorination of a saturated carbon; -138; -134
- CSc1cc2cccc(C(F)(F)F)c2[nH]1 + chlorine (ClCl) -> CSc1[nH]c2c(C(F)(F)F)cccc2c1Cl + hydrogen chloride (Cl): chlorination of the aromatic ring; -115; -113
- CSc1cc2cccc(C(F)(F)F)c2[nH]1 + chlorine (ClCl) -> FC(F)(F)c1cccc2cc(SCCl)[nH]c12 + hydrogen chloride (Cl): chlorination of a saturated carbon; -112; -107
- CSc1cc2cccc(C(F)(F)F)c2[nH]1 + chlorine (ClCl) -> CSc1cc2cc(Cl)cc(C(F)(F)F)c2[nH]1 + hydrogen chloride (Cl): chlorination of the aromatic ring; -118; -115
- CSc1cc2cccc(C(F)(F)F)c2[nH]1 + methane (C) -> CSc1cc2cccc(C)c2[nH]1 + fluoroform (FC(F)F): exchange of groups with methane; 24; 14
- C=CCCCCCC=C + water (O) -> C=CCCCCCCCO: addition of water to the C=C bond; -31; 17
- C=CCCCCCC=C + hydrogen bromide (Br) -> C=CCCCCCC(C)Br: addition of hydrogen bromide to the C=C bond; -84; -37
- C=CCCCCCC=C + hydrogen chloride (Cl) -> C=CCCCCCC(C)Cl: addition of hydrogen chloride to the C=C bond; -74; -27
- C=CCCCCCC=C + chlorine (ClCl) -> C=CCCCC(Cl)CC=C + hydrogen chloride (Cl): chlorination of a saturated carbon; -136; -130
- O=[N+]([O-])c1nnon1 + 3 hydrogen ([H][H]) -> Nc1nnon1 + 2 water (O): reduction of the nitro group with hydrogen; -545; -530
- CC(=O)C1CN=NN1 + chlorine (ClCl) -> O=C(CCl)C1CN=NN1 + hydrogen chloride (Cl): chlorination of a saturated carbon; -103; -99
- CC(=O)C1CN=NN1 + methanol (CO) -> COC(C)(O)C1CN=NN1: addition of methanol to the carbonyl group; -52; 7
- CC(=O)C1CN=NN1 + methylamine (CN) -> CN=C(C)C1CN=NN1 + water (O): imine formation with methylamine; -9; -4
- CC(=O)C1CN=NN1 + hydrogen cyanide (C#N) -> CC(O)(C#N)C1CN=NN1: addition of hydrogen cyanide to the carbonyl group; -52; -2
- NCCOC(=O)CC1CC1 + methane (C) -> CC(=O)OCCN + methylcyclopropane (CC1CC1): exchange of groups with methane; 9; -1
- NCCOC(=O)CC1CC1 + hydrogen ([H][H]) -> CCCCC(=O)OCCN: opening of the three-membered ring with hydrogen; -151; -119
- NCCOC(=O)CC1CC1 + chlorine (ClCl) -> NCCOC(=O)CC1(Cl)CC1 + hydrogen chloride (Cl): chlorination of a saturated carbon; -125; -119
- NCCOC(=O)CC1CC1 + chlorine (ClCl) -> NCC(Cl)OC(=O)CC1CC1 + hydrogen chloride (Cl): chlorination of a saturated carbon; -129; -125
- CSc1cccc(Cc2ccccc2)c1 + chlorine (ClCl) -> CSc1cccc(Cc2cccc(Cl)c2)c1 + hydrogen chloride (Cl): chlorination of the aromatic ring; -124; -121
- CSc1cccc(Cc2ccccc2)c1 + chlorine (ClCl) -> CSc1cccc(Cc2ccccc2Cl)c1 + hydrogen chloride (Cl): chlorination of the aromatic ring; -125; -121
- CSc1cccc(Cc2ccccc2)c1 + nitric acid (O[N+](=O)[O-]) -> CSc1cccc(Cc2cccc([N+](=O)[O-])c2)c1 + water (O): nitration of the aromatic ring with nitric acid; -129; -121
- CSc1cccc(Cc2ccccc2)c1 + chlorine (ClCl) -> ClCSc1cccc(Cc2ccccc2)c1 + hydrogen chloride (Cl): chlorination of a saturated carbon; -112; -108
- CSCOC(=O)CBr + chlorine (ClCl) -> CSCOC(=O)C(Cl)Br + hydrogen chloride (Cl): chlorination of a saturated carbon; -95; -92
- CSCOC(=O)CBr + methane (C) -> bromoethane (CCBr) + CSCOC=O: exchange of groups with methane; 22; 13
- CSCOC(=O)CBr + chlorine (ClCl) -> O=C(CBr)OCSCCl + hydrogen chloride (Cl): chlorination of a saturated carbon; -113; -107
- CSCOC(=O)CBr + methane (C) -> bromomethane (CBr) + CSCOC(C)=O: exchange of groups with methane; -5; -12
- CN(C)CNS(=O)(=O)CF + chlorine (ClCl) -> CN(CCl)CNS(=O)(=O)CF + hydrogen chloride (Cl): chlorination of a saturated carbon; -136; -134
- CN(C)CNS(=O)(=O)CF + chlorine (ClCl) -> CN(C)CNS(=O)(=O)C(F)Cl + hydrogen chloride (Cl): chlorination of a saturated carbon; -111; -109